# Isomers (computed, gas phase, 298.15 K)

## C13H20N2O3S (±3 kJ/mol)

isomer: ΔH relative to the lowest isomer listed (kJ/mol)
- CC1([C@@H](O)c2cnnc(S(C)(=O)=O)c2)CCCCC1: 80.0
- CC(=O)N[C@@]1(C(C)=O)C[C@@H](C)C[C@@]2(/C=N/O)SC[C@H]21: 69.4
- CCO[C@@H]1CCCC[C@@H](S(C)(=O)=O)c2nccnc21: 19.1
- CO[C@@H](CCN)[C@@H]1CCC[C@H]1C(=O)Oc1ccsn1: 0.0

## C11H11NOS (±1 kJ/mol)

- C=C[C@@H](O/C=C/CC#N)c1cccs1: 2.3
- C=C[C@@H](O/C=C\CC#N)c1cccs1: 0.0

## C11H21N3O6S2 (±1.3 kJ/mol)

- CN[C@@]1(NC(C)=O)C[C@]2(S)O[C@@H]2C[C@]1(O)S(=O)(=O)NCCO: 17.0
- CN[C@@]1(NC(C)=O)C[C@@]2(S)O[C@H]2C[C@@]1(O)S(=O)(=O)NCCO: 6.7
- CN[C@@]1(NC(C)=O)C[C@]2(S)O[C@@H]2C[C@@]1(O)S(=O)(=O)NCCO: 0.0

## C10H20OP2 (±1 kJ/mol)

- C=C[C@@H](OC/C=C\P(C)C)P(C)C: 4.6
- C=C[C@@H](OC/C=C/P(C)C)P(C)C: 0.0

## C10H15NO2 (±1 kJ/mol)

- C=C[C@@H]1CCC(=O)[C@@H](NC(C)=O)C1: 0.2
- C=C[C@@H]1CCC(=O)[C@H](NC(C)=O)C1: 0.0

## C8H12ClNO (±2 kJ/mol)

- CC#C[C@@H](Cl)CCNC(C)=O: 95.9
- O=C1N[C@@H](CCl)[C@@H]1C1CCC1: 82.6
- NC[C@@H](CCCl)c1ccco1: 51.9
- NC[C@@H](CCl)Cc1ccco1: 50.9
- CC(=O)CCC[C@@H](Cl)CC#N: 0.0

## C15H24FN3O4 (±1.4 kJ/mol)

- CO[C@@H](N)[C@@H](C)Oc1noc(NO/C=C\C2CCCCC2)c1F: 5.7
- CO[C@@H](N)[C@H](C)Oc1noc(NO/C=C/C2CCCCC2)c1F: 4.3
- CO[C@@H](N)[C@H](C)Oc1noc(NO/C=C\C2CCCCC2)c1F: 2.5
- CO[C@@H](N)[C@@H](C)Oc1noc(NO/C=C/C2CCCCC2)c1F: 0.0

## C6H7F3O2S (±0.9 kJ/mol)

- C=C[C@@H](S)O/C=C/OC(F)(F)F: 0.3
- C=C[C@@H](S)O/C=C\OC(F)(F)F: 0.0